Tautomeric equilibria, computed (gas phase, 298.15 K, ±0.02 eV):

tautomer A	tautomer B	ΔH (A to B) (eV)	ΔG (A to B) (eV)
C#CCC=C(O)N=Cc1ccncc1	C#CCCC(=O)N=Cc1ccncc1	-0.490	-0.509
C=C(C)C=C(O)N=CC=O	C=C(C)CC(=O)N=CC=O	-0.304	-0.336
C=C(C)C=C(O)N=Cc1ccc(C)cc1	C=C(C)CC(=O)N=Cc1ccc(C)cc1	-0.397	-0.417
C=C(C)C=C(O)NC=c1ccc(=C)cc1	C=C(C)CC(=O)N=Cc1ccc(C)cc1	-1.373	-1.420
C=C(C)CC(=O)NC=c1ccc(=C)cc1	C=C(C)CC(=O)N=Cc1ccc(C)cc1	-0.496	-0.535
C=C(C)CC(O)=NC=c1ccc(=C)cc1	C=C(C)CC(=O)N=Cc1ccc(C)cc1	-1.024	-1.081
C=CC=NC(O)=CBr	C=CC=NC(=O)CBr	-0.417	-0.450
C=CC=NC(O)=CC(C)C	C=CC=NC(=O)CC(C)C	-0.585	-0.588
C=CC=C(O)N=C	C=CCC(=O)N=C	-0.336	-0.379
C=CC=C(O)N=CB(O)O	C=CCC(=O)N=CB(O)O	-0.282	-0.308
C=CC=C(O)N=CBr	C=CCC(=O)N=CBr	-0.411	-0.436
C=CC=C(O)N=Cc1ccncc1	C=CCC(=O)N=Cc1ccncc1	-0.300	-0.331
C=CCC=NC(=C)O	C=CCC=NC(C)=O	-0.652	-0.688
C=CCC=C(O)N=C	C=CCCC(=O)N=C	-0.513	-0.548
C=CCC=C(O)N=CCCO	C=CCCC(=O)N=CCCO	-0.613	-0.589